# Acidities, computed (isolated molecules, 298.15 K, ±0.5 kcal/mol)

## O=C(CCl)NCCc1ccccc1

{"ion_formed": "O=C(CCl)[N-]CCc1ccccc1", "atom": "N", "deprotonation_enthalpy_kcal_per_mol": 351.9}
{"ion_formed": "O=C([CH-]Cl)NCCc1ccccc1", "atom": "C", "deprotonation_enthalpy_kcal_per_mol": 363.3}

## CC(=O)Oc1cc(C(=O)O)n[nH]1

{"ion_formed": "CC(=O)Oc1cc(C(=O)O)n[n-]1", "atom": "N", "deprotonation_enthalpy_kcal_per_mol": 325.5}
{"ion_formed": "[CH2-]C(=O)Oc1cc(C(=O)O)n[nH]1", "atom": "C", "deprotonation_enthalpy_kcal_per_mol": 342.2}
{"ion_formed": "CC(=O)Oc1cc(C(=O)[O-])n[nH]1", "atom": "O", "deprotonation_enthalpy_kcal_per_mol": 344.3}

## Cc1ccccc1O

{"ion_formed": "Cc1ccccc1[O-]", "atom": "O", "deprotonation_enthalpy_kcal_per_mol": 348.7}

## C#CCNOC(C)=O

{"ion_formed": "C#CCNOC([CH2-])=O", "atom": "C", "deprotonation_enthalpy_kcal_per_mol": 363.0}
{"ion_formed": "C#CC[N-]OC(C)=O", "atom": "N", "deprotonation_enthalpy_kcal_per_mol": 366.7}
{"ion_formed": "[C-]#CCNOC(C)=O", "atom": "C", "deprotonation_enthalpy_kcal_per_mol": 371.1}

## Cc1cccc(S)c1Br

{"ion_formed": "Cc1cccc([S-])c1Br", "atom": "S", "deprotonation_enthalpy_kcal_per_mol": 336.2}

## O=CCC(O)CC=O

{"ion_formed": "O=C[CH-]C(O)CC=O", "atom": "C", "deprotonation_enthalpy_kcal_per_mol": 347.7}
{"ion_formed": "O=CCC([O-])CC=O", "atom": "O", "deprotonation_enthalpy_kcal_per_mol": 358.0}